Heats of reaction (computed, isolated molecules, 298.15 K, machine-learned potential, ±0.6 kcal/mol):

reaction                                                                     type                                       heat of reaction (kcal/mol)
CC(CCS)C(=O)O + methane, C -> acetic acid, CC(=O)O + CCCCS                   exchange of groups with methane            3.8
CC(CCS)C(=O)O + methanol, CO -> COC(=O)C(C)CCS + water, O                    esterification with methanol               -5.2
CC(CCS)C(=O)O -> CCCCS + carbon dioxide, O=C=O                               loss of carbon dioxide                     -5.3
CC(CCS)C(=O)O + methylamine, CN -> CNC(=O)C(C)CCS + water, O                 condensation of the acid with methylamine  -7.9
CC(CCS)C(=O)O + methane, C -> propionic acid, CCC(=O)O + CCCS                exchange of groups with methane            3.7
CC(CCS)C(=O)O + chlorine, ClCl -> O=C(O)C(CCl)CCS + hydrogen chloride, Cl    chlorination of a saturated carbon         -27.0
CC(CCS)C(=O)O + chlorine, ClCl -> CC(Cl)(CCS)C(=O)O + hydrogen chloride, Cl  chlorination of a saturated carbon         -26.9